# Calculated proton affinity by substituent (isolated molecules, 298.15 K, ±0.6 kcal/mol)

| substituent | molecule | product | proton affinity (kcal/mol) |
| --- | --- | --- | --- |
| trifluoromethoxy | N#Cc1ccc(CC(=O)SCOC(F)(F)F)cc1 | N#Cc1ccc(CC(=[OH+])SCOC(F)(F)F)cc1 | 191.4 |
| fluoro | N#Cc1ccc(CC(=O)SCF)cc1 | N#Cc1ccc(CC(=[OH+])SCF)cc1 | 192.6 |
| hydroxy | N#Cc1ccc(CC(=O)SCO)cc1 | N#Cc1ccc(CC(=[OH+])SCO)cc1 | 196.0 |
| H | CSC(=O)Cc1ccc(C#N)cc1 | CSC(=[OH+])Cc1ccc(C#N)cc1 | 198.8 |
| methylthio | CSCSC(=O)Cc1ccc(C#N)cc1 | CSCSC(=[OH+])Cc1ccc(C#N)cc1 | 199.2 |
| carboxymethyl | N#Cc1ccc(CC(=O)SCCC(=O)O)cc1 | N#Cc1ccc(CC(=[OH+])SCCC(=O)O)cc1 | 202.1 |
| hydroxymethyl | N#Cc1ccc(CC(=O)SCCO)cc1 | N#Cc1ccc(CC(=[OH+])SCCO)cc1 | 207.3 |